**Bond strengths (computed, isolated molecules, 298.15 K, from a machine-learned potential, ±0.5 kcal/mol)**

O=CN1CCOC(Cl)C1:

{"bond": "C-H", "radicals_formed": "O=CN1C[CH]OC(Cl)C1 + hydrogen atom, [H]", "bond_dissociation_enthalpy_kcal_per_mol": 100.0}
{"bond": "C-H", "radicals_formed": "O=CN1CCO[C](Cl)C1 + hydrogen atom, [H]", "bond_dissociation_enthalpy_kcal_per_mol": 97.6}
{"bond": "C-H", "radicals_formed": "O=CN1[CH]COC(Cl)C1 + hydrogen atom, [H]", "bond_dissociation_enthalpy_kcal_per_mol": 95.2}
{"bond": "C-H", "radicals_formed": "O=[C]N1CCOC(Cl)C1 + hydrogen atom, [H]", "bond_dissociation_enthalpy_kcal_per_mol": 95.1}
{"bond": "C-N", "radicals_formed": "formyl radical, [CH]=O + ClC1C[N]CCO1", "bond_dissociation_enthalpy_kcal_per_mol": 94.7}
{"bond": "C-H", "radicals_formed": "O=CN1[CH]C(Cl)OCC1 + hydrogen atom, [H]", "bond_dissociation_enthalpy_kcal_per_mol": 91.9}
{"bond": "C-Cl", "radicals_formed": "O=CN1C[CH]OCC1 + chlorine atom, [Cl]", "bond_dissociation_enthalpy_kcal_per_mol": 85.0}

O=CN1CCOC(F)C1:

{"bond": "C-F", "radicals_formed": "O=CN1C[CH]OCC1 + fluorine atom, [F]", "bond_dissociation_enthalpy_kcal_per_mol": 118.0}
{"bond": "C-H", "radicals_formed": "O=CN1CCO[C](F)C1 + hydrogen atom, [H]", "bond_dissociation_enthalpy_kcal_per_mol": 99.8}
{"bond": "C-H", "radicals_formed": "O=CN1C[CH]OC(F)C1 + hydrogen atom, [H]", "bond_dissociation_enthalpy_kcal_per_mol": 99.3}
{"bond": "C-H", "radicals_formed": "O=CN1[CH]COC(F)C1 + hydrogen atom, [H]", "bond_dissociation_enthalpy_kcal_per_mol": 95.1}
{"bond": "C-H", "radicals_formed": "O=[C]N1CCOC(F)C1 + hydrogen atom, [H]", "bond_dissociation_enthalpy_kcal_per_mol": 95.0}
{"bond": "C-N", "radicals_formed": "formyl radical, [CH]=O + FC1C[N]CCO1", "bond_dissociation_enthalpy_kcal_per_mol": 94.1}
{"bond": "C-H", "radicals_formed": "O=CN1[CH]C(F)OCC1 + hydrogen atom, [H]", "bond_dissociation_enthalpy_kcal_per_mol": 93.3}